Computed conformers (gas phase, atoms numbered as in the SMILES, hydrogens last, machine-learned potential, ±0.4 kJ/mol):

NNc1cccc2c1[C@H](C[C@@H](Cl)Cn1ccnc1)CCC2:

conformer: shape | energy above the lowest (kJ/mol)
- 1: H22-N1-N2-C3 -92°; N1-N2-C3-C4 15°; C8-C9-C10-C11 158°; C9-C10-C11-Cl12 89°; C10-C11-C13-N14 66° | 0.00
- 2: H22-N1-N2-C3 -35°; N1-N2-C3-C4 -21°; C8-C9-C10-C11 -180°; C9-C10-C11-Cl12 178°; C10-C11-C13-N14 175° | 12.41
- 3: H22-N1-N2-C3 34°; N1-N2-C3-C4 21°; C8-C9-C10-C11 -77°; C9-C10-C11-Cl12 69°; C10-C11-C13-N14 64° | 14.89
- 4: H22-N1-N2-C3 172°; N1-N2-C3-C4 111°; C8-C9-C10-C11 157°; C9-C10-C11-Cl12 162°; C10-C11-C13-N14 170° | 15.05
- 5: H22-N1-N2-C3 -95°; N1-N2-C3-C4 -20°; C8-C9-C10-C11 151°; C9-C10-C11-Cl12 -66°; C10-C11-C13-N14 168° | 16.71

COC(=O)COC(=S)CCCl:

- 1: C1-O2-C3-O4 1°; O2-C3-C5-O6 173°; C3-C5-O6-C7 -74°; C5-O6-C7-S8 -7°; O6-C7-C9-C10 -81° | 0.00
- 2: C1-O2-C3-O4 1°; O2-C3-C5-O6 167°; C3-C5-O6-C7 -73°; C5-O6-C7-S8 -3°; O6-C7-C9-C10 141° | 1.03
- 3: C1-O2-C3-O4 -1°; O2-C3-C5-O6 -170°; C3-C5-O6-C7 75°; C5-O6-C7-S8 2°; O6-C7-C9-C10 -44° | 2.24
- 4: C1-O2-C3-O4 -5°; O2-C3-C5-O6 -15°; C3-C5-O6-C7 -72°; C5-O6-C7-S8 -6°; O6-C7-C9-C10 -66° | 3.60
- 5: C1-O2-C3-O4 -1°; O2-C3-C5-O6 -172°; C3-C5-O6-C7 75°; C5-O6-C7-S8 3°; O6-C7-C9-C10 -64° | 4.12

NC(=O)[C@H]1CCc2nocc2C1:

- 1: H13-N1-C2-O3 -2°; N1-C2-C4-C5 104° | 0.00
- 2: H13-N1-C2-O3 -9°; N1-C2-C4-C5 59° | 5.12
- 3: H13-N1-C2-O3 -4°; N1-C2-C4-C5 -16° | 5.21
- 4: H13-N1-C2-O3 170°; N1-C2-C4-C5 -167° | 8.06

NCO[C@H](C(=O)[C@H]1CCCNCC1)[C@H]1CCC[C@@H]2CCCC[C@@H]21:

- 1: H24-N1-C2-O3 57°; N1-C2-O3-C4 180°; C2-O3-C4-C5 -70°; O3-C4-C5-O6 -19°; C4-C5-C7-C8 141° | 0.00
- 2: H24-N1-C2-O3 -62°; N1-C2-O3-C4 179°; C2-O3-C4-C5 -72°; O3-C4-C5-O6 -17°; C4-C5-C7-C8 -16° | 12.88
- 3: H24-N1-C2-O3 -63°; N1-C2-O3-C4 177°; C2-O3-C4-C5 -77°; O3-C4-C5-O6 -1°; C4-C5-C7-C8 -177° | 15.99
- 4: H24-N1-C2-O3 160°; N1-C2-O3-C4 -48°; C2-O3-C4-C5 -48°; O3-C4-C5-O6 -37°; C4-C5-C7-C8 64° | 17.16
- 5: H24-N1-C2-O3 59°; N1-C2-O3-C4 178°; C2-O3-C4-C5 -80°; O3-C4-C5-O6 152°; C4-C5-C7-C8 169° | 19.02

NCO[C@H](C(=O)[C@H]1CCCNCC1)[C@@H]1CCC[C@H]2CCCC[C@@H]21:

- 1: H24-N1-C2-O3 -100°; N1-C2-O3-C4 69°; C2-O3-C4-C5 -86°; O3-C4-C5-O6 131°; C4-C5-C7-C8 128° | 0.00
- 2: H24-N1-C2-O3 -61°; N1-C2-O3-C4 175°; C2-O3-C4-C5 -88°; O3-C4-C5-O6 132°; C4-C5-C7-C8 -42° | 0.44
- 3: H24-N1-C2-O3 -161°; N1-C2-O3-C4 -179°; C2-O3-C4-C5 -145°; O3-C4-C5-O6 -168°; C4-C5-C7-C8 70° | 7.08
- 4: H24-N1-C2-O3 160°; N1-C2-O3-C4 -67°; C2-O3-C4-C5 -103°; O3-C4-C5-O6 157°; C4-C5-C7-C8 -52° | 8.88
- 5: H24-N1-C2-O3 67°; N1-C2-O3-C4 -63°; C2-O3-C4-C5 85°; O3-C4-C5-O6 -152°; C4-C5-C7-C8 68° | 9.93

NCO[C@H](C(=O)[C@H]1CCCNCC1)[C@@H]1CCC[C@@H]2CCCC[C@H]21:

- 1: H24-N1-C2-O3 57°; N1-C2-O3-C4 -175°; C2-O3-C4-C5 -67°; O3-C4-C5-O6 -24°; C4-C5-C7-C8 136°; C4 on C14 equatorial; C19 on C18 equatorial; C22 on C23 equatorial; C17 on C18 equatorial; C14 on C23 equatorial | 0.00
- 2: H24-N1-C2-O3 -153°; N1-C2-O3-C4 69°; C2-O3-C4-C5 -150°; O3-C4-C5-O6 -171°; C4-C5-C7-C8 80°; C4 on C14 equatorial; C19 on C18 equatorial; C22 on C23 equatorial; C17 on C18 equatorial; C14 on C23 equatorial | 3.43
- 3: H24-N1-C2-O3 -82°; N1-C2-O3-C4 -63°; C2-O3-C4-C5 -65°; O3-C4-C5-O6 -29°; C4-C5-C7-C8 64°; C4 on C14 equatorial; C19 on C18 equatorial; C22 on C23 equatorial; C17 on C18 equatorial; C14 on C23 equatorial | 5.98
- 4: H24-N1-C2-O3 60°; N1-C2-O3-C4 -177°; C2-O3-C4-C5 -127°; O3-C4-C5-O6 -110°; C4-C5-C7-C8 67°; C4 on C14 equatorial; C19 on C18 equatorial; C22 on C23 equatorial; C17 on C18 equatorial; C14 on C23 equatorial | 8.23
- 5: H24-N1-C2-O3 -142°; N1-C2-O3-C4 -169°; C2-O3-C4-C5 -63°; O3-C4-C5-O6 -25°; C4-C5-C7-C8 138°; C4 on C14 equatorial; C19 on C18 equatorial; C22 on C23 equatorial; C17 on C18 equatorial; C14 on C23 equatorial | 17.28